## Isomers, computed (isolated molecules, 298.15 K)

### C15H20N4O2S3 (±1.4 kJ/mol)

| isomer | ΔH relative to the lowest isomer listed (kJ/mol) |
| --- | --- |
| C#C[C@@](C)(O[C@]1(SC)c2sncc2SC[C@@H]1C#N)[C@H](O)N(C)CN | 9.8 |
| C#C[C@@](C)(O[C@]1(SC)c2sncc2SC[C@@H]1C#N)[C@@H](O)N(C)CN | 3.8 |
| C#C[C@@](C)(O[C@@]1(SC)c2sncc2SC[C@@H]1C#N)[C@@H](O)N(C)CN | 1.3 |
| C#C[C@@](C)(O[C@@]1(SC)c2sncc2SC[C@@H]1C#N)[C@H](O)N(C)CN | 0.0 |

### C7H8N2O (±1.9 kJ/mol)

| isomer | ΔH relative to the lowest isomer listed (kJ/mol) |
| --- | --- |
| CC(=O)N[C@@H]1C=C1CC#N | 0.8 |
| CC(=O)NC1=C[C@@H]1CC#N | 0.0 |

### C11H15F2N5O3 (±1.3 kJ/mol)

| isomer | ΔH relative to the lowest isomer listed (kJ/mol) |
| --- | --- |
| N[C@@H](c1ccnc([N+](=O)[O-])c1)N(CC(F)F)[C@H]1CNCO1 | 0.3 |
| N[C@@H](c1ccnc([N+](=O)[O-])c1)N(CC(F)F)[C@@H]1CNCO1 | 0.0 |

### C5H11NO3S (±0.8 kJ/mol)

| isomer | ΔH relative to the lowest isomer listed (kJ/mol) |
| --- | --- |
| CS(=O)(=O)[C@@H]1N[C@@H]1CCO | 13.5 |
| CS(=O)(=O)[C@@H]1N[C@H]1CCO | 0.0 |